**Torsional profiles, calculated (isolated molecules, the rest relaxed at each angle, atoms numbered as in the SMILES, hydrogens last, from a machine-learned potential, ±0.4 kJ/mol)**

CC(C)[C@@H]1N[C@@H]1C(F)F:

N5-C6-C7-F8 angle (degrees): torsional energy (kJ/mol)
-150: 2.2
-120: 5.4
-90: 13.3
-60: 7.9
-30: 2.5
0: 3.7
30: 6.9
60: 2.1
90: 0.3
120: 8.2
150: 15.1
180: 7.6

C#CCC1=CC(=O)OC1=O:

C2-C3-C4-C5 angle (degrees): torsional energy (kJ/mol)
-150: 17.1
-120: 9.8
-90: 9.2
-60: 9.3
-30: 3.6
0: 0.0
30: 3.6
60: 9.3
90: 9.2
120: 9.8
150: 17.1
180: 24.2

C=C/C(C)=C/C(=C)C:

C1-C2-C3-C4 angle (degrees): torsional energy (kJ/mol)
-150: 12.0
-120: 15.1
-90: 25.0
-60: 22.9
-30: 6.5
0: 0.0
30: 6.5
60: 22.9
90: 25.0
120: 15.1
150: 12.0
180: 16.7

C=C=CC=C:

C2-C3-C4-C5 angle (degrees): torsional energy (kJ/mol)
-150: 6.4
-120: 20.7
-90: 24.6
-60: 16.7
-30: 10.8
0: 9.8
30: 10.8
60: 16.7
90: 24.6
120: 20.7
150: 6.4
180: 0.0